# Calculated electron affinities of radicals (isolated molecules, 298.15 K, machine-learned potential, ±0.02 eV)

| radical | anion | electron affinity (eV) |
| --- | --- | --- |
| CN(C)C=C[CH]C(N)=O | CN(C)C=C[CH-]C(N)=O | 1.140 |
| CN(C)C=CCC([NH])=O | CN(C)C=CCC([NH-])=O | 2.802 |
| [CH2]C(=O)Oc1ncccc1CC | [CH2-]C(=O)Oc1ncccc1CC | 2.197 |
| [O]CCc1cc2cccnc2cn1 | [O-]CCc1cc2cccnc2cn1 | 2.258 |
| COCCC(=O)[CH][SiH3] | COCCC(=O)[CH-][SiH3] | 2.498 |
| CCC(C)C[NH] | CCC(C)C[NH-] | 0.758 |